Calculated positions (Å), relaxed positions (Å), forces (eV/Å, ±0.009) and work on the way back, half of force times distance (eV), a distorted molecule. Atoms in the order of the SMILES, hydrogens last

# CO[C@H](C=O)C[N+](=O)[O-]

atom x y z x0 y0 z0 Fx Fy Fz work
C1 -1.638 0.845 0.849 -1.752 1.019 0.712 -5.728 8.839 -13.761 2.038
O2 -0.942 0.542 -0.301 -1.005 0.409 -0.327 1.996 -3.085 -0.452 0.148
C3 0.476 0.263 0.084 0.356 0.263 -0.004 -3.613 3.550 -8.078 0.572
C4 1.073 1.538 -0.553 1.150 1.463 -0.499 9.677 -6.662 2.197 0.682
O5 2.390 1.336 -0.718 2.341 1.444 -0.674 -5.777 2.362 -0.202 0.265
C6 0.897 -0.948 -0.585 0.870 -0.995 -0.652 2.659 -2.329 -2.688 0.109
N7 0.254 -2.301 -0.025 0.247 -2.206 -0.030 1.205 5.275 -1.036 0.249
O8 0.061 -2.153 1.223 -0.030 -2.160 1.158 -0.508 -2.871 -2.437 0.112
O9 0.022 -3.047 -0.986 0.090 -3.171 -0.756 -0.494 -0.862 3.250 0.410
H10 -1.548 0.385 1.594 -1.719 0.406 1.615 1.205 -7.134 10.853 -0.064
H11 -2.701 1.043 0.331 -2.775 1.096 0.360 1.199 -1.714 1.960 -0.061
H12 -1.534 1.881 0.833 -1.376 2.019 0.942 0.964 2.236 2.117 0.346
H13 0.438 0.094 1.014 0.495 0.183 1.080 0.627 -0.297 7.336 0.247
H14 0.592 2.418 -0.654 0.542 2.362 -0.699 -1.670 2.849 -0.683 -0.023
H15 0.621 -0.954 -1.709 0.623 -1.041 -1.708 0.597 0.002 1.971 0.001
H16 2.068 -1.027 -0.459 1.944 -1.094 -0.515 -2.337 -0.156 -0.349 0.160

Sum of the work: 5.191 eV. Energy above the relaxed shape: 5.120 eV